Heats of reaction (calculated, isolated molecules, 298.15 K, ±0.5 to 1.1 kcal/mol):

reaction,type,heat of reaction (kcal/mol),ΔG (kcal/mol)
C=CC(OC#N)Oc1ccccc1 + Cl ⇌ CC(Cl)C(OC#N)Oc1ccccc1,addition of hydrogen chloride to the C=C bond,-16.9,-5.8
C=CC(OC#N)Oc1ccccc1 + BrBr ⇌ N#COC(Oc1ccccc1)C(Br)CBr,addition of bromine to the C=C bond,-26.6,-14.5
C=CC(OC#N)Oc1ccccc1 + O ⇌ N#COC(CCO)Oc1ccccc1,addition of water to the C=C bond,-12.2,-0.9
C=CC(OC#N)Oc1ccccc1 + Br ⇌ CC(Br)C(OC#N)Oc1ccccc1,addition of hydrogen bromide to the C=C bond,-18.9,-7.9
C=CC(OC#N)Oc1ccccc1 + [H][H] ⇌ CCC(OC#N)Oc1ccccc1,hydrogenation of the C=C bond,-33.6,-24.8
C=CC(OC#N)Oc1ccccc1 + O[N+](=O)[O-] ⇌ C=CC(OC#N)Oc1cccc([N+](=O)[O-])c1 + O,nitration of the aromatic ring with nitric acid,-29.3,-27.7
C=CC(OC#N)Oc1ccccc1 + O[N+](=O)[O-] ⇌ C=CC(OC#N)Oc1ccccc1[N+](=O)[O-] + O,nitration of the aromatic ring with nitric acid,-25.7,-23.9
C=CC(OC#N)Oc1ccccc1 + ClCl ⇌ C=CC(OC#N)Oc1ccc(Cl)cc1 + Cl,chlorination of the aromatic ring,-28.4,-27.8
CSCC(=O)NCC(C)=O + O ⇌ CSCC(=O)NCC(C)(O)O,hydration of the carbonyl group,-7.4,5.3
CSCC(=O)NCC(C)=O + C ⇌ CC(=O)CNC=O + CCSC,exchange of groups with methane,9.9,6.7
CSCC(=O)NCC(C)=O + O ⇌ CC(=O)CN + CSCC(=O)O,hydrolysis of the C(=O)-N bond,9.4,6.6
CSCC(=O)NCC(C)=O + ClCl ⇌ CSC(Cl)C(=O)NCC(C)=O + Cl,chlorination of a saturated carbon,-24.6,-24.7
CSCC(=O)NCC(C)=O + CN ⇌ CN=C(C)CNC(=O)CSC + O,imine formation with methylamine,-0.1,0.5
CSCC(=O)NCC(C)=O + NO ⇌ CSCC(=O)NCC(C)=NO + O,oxime formation,-9.9,-8.7
CSCC(=O)NCC(C)=O + CO ⇌ COC(C)(O)CNC(=O)CSC,addition of methanol to the carbonyl group,-11.9,2.6
CSCC(=O)NCC(C)=O + [H][H] ⇌ CSCC(=O)NCC(C)O,hydrogenation of the C=O bond,-13.7,-5.1
O=Cc1ccc2nc(Cc3ccccc3)[nH]c2c1 + O[N+](=O)[O-] ⇌ O=Cc1ccc2nc(Cc3ccc([N+](=O)[O-])cc3)[nH]c2c1 + O,nitration of the aromatic ring with nitric acid,-29.3,-27.6
O=Cc1ccc2nc(Cc3ccccc3)[nH]c2c1 + [H][H] ⇌ OCc1ccc2nc(Cc3ccccc3)[nH]c2c1,hydrogenation of the C=O bond,-12.2,-4.0
O=Cc1ccc2nc(Cc3ccccc3)[nH]c2c1 + CN ⇌ CN=Cc1ccc2nc(Cc3ccccc3)[nH]c2c1 + O,imine formation with methylamine,2.1,3.6
O=Cc1ccc2nc(Cc3ccccc3)[nH]c2c1 + ClCl ⇌ O=Cc1ccc2nc(Cc3ccc(Cl)cc3)[nH]c2c1 + Cl,chlorination of the aromatic ring,-28.8,-28.0
O=Cc1ccc2nc(Cc3ccccc3)[nH]c2c1 + C ⇌ C=O + Cc1ccc2nc(Cc3ccccc3)[nH]c2c1,exchange of groups with methane,14.5,12.4
O=Cc1ccc2nc(Cc3ccccc3)[nH]c2c1 + ClCl ⇌ O=Cc1cc(Cl)c2nc(Cc3ccccc3)[nH]c2c1 + Cl,chlorination of the aromatic ring,-27.9,-27.3
O=Cc1ccc2nc(Cc3ccccc3)[nH]c2c1 + O[N+](=O)[O-] ⇌ O=Cc1ccc2nc(Cc3cccc([N+](=O)[O-])c3)[nH]c2c1 + O,nitration of the aromatic ring with nitric acid,-29.0,-27.2
O=Cc1ccc2nc(Cc3ccccc3)[nH]c2c1 + CO ⇌ COC(O)c1ccc2nc(Cc3ccccc3)[nH]c2c1,addition of methanol to the carbonyl group,-6.8,5.9
COC1=CCCC1Br ⇌ COC1=CCC=C1 + Br,loss of hydrogen bromide,13.6,3.0
COC1=CCCC1Br + N ⇌ COC1=CCCC1N + Br,exchange of bromine for amino,4.8,5.5
COC1=CCCC1Br + Br ⇌ COC1(Br)CCCC1Br,addition of hydrogen bromide to the C=C bond,-14.6,-3.6
COC1=CCCC1Br + BrBr ⇌ COC1(Br)C(Br)CCC1Br,addition of bromine to the C=C bond,-23.5,-11.6
COC1=CCCC1Br + Cl ⇌ COC1C(Cl)CCC1Br,addition of hydrogen chloride to the C=C bond,-8.0,3.1
COC1=CCCC1Br + Cl ⇌ COC1(Cl)CCCC1Br,addition of hydrogen chloride to the C=C bond,-12.8,-1.7
COC1=CCCC1Br + O ⇌ COC1C(O)CCC1Br,addition of water to the C=C bond,-4.3,7.2
COC1=CCCC1Br + Br ⇌ COC1C(Br)CCC1Br,addition of hydrogen bromide to the C=C bond,-9.8,1.3
CC#Cc1ncccc1S + C ⇌ C#CC + Cc1ncccc1S,exchange of groups with methane,6.1,5.8
CC#Cc1ncccc1S + ClCl ⇌ CC#Cc1nccc(Cl)c1S + Cl,chlorination of the aromatic ring,-28.9,-28.1
CC#Cc1ncccc1S + [H][H] ⇌ CC=Cc1ncccc1S,hydrogenation of the C#C bond to C=C,-39.5,-30.0
CC#Cc1ncccc1S + O[N+](=O)[O-] ⇌ CC#Cc1ncc([N+](=O)[O-])cc1S + O,nitration of the aromatic ring with nitric acid,-27.9,-26.5
CC#Cc1ncccc1S + ClCl ⇌ Sc1cccnc1C#CCCl + Cl,chlorination of a saturated carbon,-24.0,-22.9
CC#Cc1ncccc1S + C ⇌ C#Cc1ncccc1S + CC,exchange of groups with methane,8.0,8.3
CC#Cc1ncccc1S + O[N+](=O)[O-] ⇌ CC#Cc1nccc([N+](=O)[O-])c1S + O,nitration of the aromatic ring with nitric acid,-25.6,-23.6
CC#Cc1ncccc1S + ClCl ⇌ CC#Cc1ncc(Cl)cc1S + Cl,chlorination of the aromatic ring,-28.3,-27.8
CCC1CCC(C(=O)OC)C1 + C ⇌ CC + COC(=O)C1CCC(C)C1,exchange of groups with methane,2.6,1.6
CCC1CCC(C(=O)OC)C1 + ClCl ⇌ COC(=O)C1CCC(CCCl)C1 + Cl,chlorination of a saturated carbon,-29.2,-28.3
CCC1CCC(C(=O)OC)C1 + O ⇌ CCC1CCC(C(=O)O)C1 + CO,hydrolysis of the C(=O)-O bond,4.9,3.6
CCC1CCC(C(=O)OC)C1 + ClCl ⇌ CCC1CCC(C(=O)OC)C1Cl + Cl,chlorination of a saturated carbon,-31.4,-31.1
CC(=O)OC=NC(=O)C[Si](C)(C)C + ClCl ⇌ C[Si](C)(C)CC(=O)N=COC(=O)CCl + Cl,chlorination of a saturated carbon,-22.0,-21.0
CC(=O)OC=NC(=O)C[Si](C)(C)C + ClCl ⇌ CC(=O)OC=NC(=O)C(Cl)[Si](C)(C)C + Cl,chlorination of a saturated carbon,-25.3,-24.6
CC(=O)OC=NC(=O)C[Si](C)(C)C + C ⇌ CC(=O)OC=NC=O + CC[Si](C)(C)C,exchange of groups with methane,15.5,12.1
CC(=O)OC=NC(=O)C[Si](C)(C)C + O ⇌ CC(=O)O + C[Si](C)(C)CC(=O)N=CO,hydrolysis of the C(=O)-O bond,-10.6,-11.5
CC(=O)OC=NC(=O)C[Si](C)(C)C + [H][H] ⇌ CC(=O)OCNC(=O)C[Si](C)(C)C,hydrogenation of the C=N bond,-34.2,-24.6
CC(=O)OC=NC(=O)C[Si](C)(C)C + C ⇌ CC(=O)N=COC(C)=O + C[Si](C)(C)C,exchange of groups with methane,4.0,2.2
CC(C)CNS(=O)(=O)CC(N)=O + C ⇌ CCS(=O)(=O)NCC(C)C + NC=O,exchange of groups with methane,7.7,4.8
CC(C)CNS(=O)(=O)CC(N)=O + ClCl ⇌ CC(C)(Cl)CNS(=O)(=O)CC(N)=O + Cl,chlorination of a saturated carbon,-34.2,-33.1
CC(C)CNS(=O)(=O)CC(N)=O + O ⇌ CC(C)CNS(=O)(=O)CC(=O)O + N,hydrolysis of the C(=O)-N bond,3.5,3.4
CC(C)CNS(=O)(=O)CC(N)=O + ClCl ⇌ CC(CCl)CNS(=O)(=O)CC(N)=O + Cl,chlorination of a saturated carbon,-29.8,-28.5
CC(C)CNS(=O)(=O)CC(N)=O + C ⇌ CC(C)CNS(C)(=O)=O + CC(N)=O,exchange of groups with methane,2.9,-1.2